Bond strengths, calculated (gas phase, 298.15 K, some bonds left out, machine-learned potential, ±2 kJ/mol):

**CC(=O)COC(=O)C(N)S(C)(=O)=O**

bond	radicals formed	bond dissociation enthalpy (kJ/mol)
C-C	methyl radical, [CH3] + CS(=O)(=O)C(N)C(=O)OC[C]=O	361
C-C	acetyl radical, C[C]=O + [CH2]OC(=O)C(N)S(C)(=O)=O	345
C-O	[CH2]C(C)=O + CS(=O)(=O)C(N)C([O])=O	356
C-O	CC(=O)C[O] + CS(=O)(=O)C(N)[C]=O	422
C-C	CC(=O)CO[C]=O + CS(=O)(=O)[CH]N	345
C-N	CC(=O)COC(=O)[CH]S(C)(=O)=O + amino radical, [NH2]	363
C-S	CC(=O)COC(=O)[CH]N + C[S](=O)=O	212
C-H	[CH2]C(=O)COC(=O)C(N)S(C)(=O)=O + hydrogen atom, [H]	399
C-H	CC(=O)[CH]OC(=O)C(N)S(C)(=O)=O + hydrogen atom, [H]	381
C-H	CC(=O)COC(=O)[C](N)S(C)(=O)=O + hydrogen atom, [H]	334
N-H	CC(=O)COC(=O)C([NH])S(C)(=O)=O + hydrogen atom, [H]	435
C-H	[CH2]S(=O)(=O)C(N)C(=O)OCC(C)=O + hydrogen atom, [H]	437

**OOCC1CO1**

bond	radicals formed	bond dissociation enthalpy (kJ/mol)
O-O	hydroxyl radical, [OH] + [O]CC1CO1	194
C-O	[O]O + [CH2]C1CO1	287
O-H	[O]OCC1CO1 + hydrogen atom, [H]	368
C-H	OOC[C]1CO1 + hydrogen atom, [H]	433
C-H	OOCC1[CH]O1 + hydrogen atom, [H]	440

**CCP(=O)(OC)OC**

bond	radicals formed	bond dissociation enthalpy (kJ/mol)
C-C	methyl radical, [CH3] + [CH2]P(=O)(OC)OC	378
C-P	ethyl radical, [CH2]C + CO[P](=O)OC	382
O-P	CC[P](=O)OC + methoxy radical, C[O]	458
C-O	CCP([O])(=O)OC + methyl radical, [CH3]	374
C-H	[CH2]CP(=O)(OC)OC + hydrogen atom, [H]	423
C-H	C[CH]P(=O)(OC)OC + hydrogen atom, [H]	413
C-H	[CH2]OP(=O)(CC)OC + hydrogen atom, [H]	417

**C=Cc1ccc2cc([N+](=O)[O-])oc2c1**

bond	radicals formed	bond dissociation enthalpy (kJ/mol)
C-C	vinyl radical, [CH]=C + O=[N+]([O-])c1cc2cc[c]cc2o1	488
C-H	[CH]=Cc1ccc2cc([N+](=O)[O-])oc2c1 + hydrogen atom, [H]	464
C-H	C=[C]c1ccc2cc([N+](=O)[O-])oc2c1 + hydrogen atom, [H]	427
C-H	C=Cc1[c]cc2cc([N+](=O)[O-])oc2c1 + hydrogen atom, [H]	472
C-H	C=Cc1c[c]c2cc([N+](=O)[O-])oc2c1 + hydrogen atom, [H]	477
C-H	C=Cc1ccc2[c]c([N+](=O)[O-])oc2c1 + hydrogen atom, [H]	511
C-H	C=Cc1[c]c2oc([N+](=O)[O-])cc2cc1 + hydrogen atom, [H]	484
C-N	C=Cc1ccc2c[c]oc2c1 + O=[N+][O-]	313

**CC=C=CN**

bond	radicals formed	bond dissociation enthalpy (kJ/mol)
C-C	methyl radical, [CH3] + [CH]=C=CN	314
C-N	[CH]=C=CC + amino radical, [NH2]	321
C-H	[CH2]C=C=CN + hydrogen atom, [H]	370
C-H	C[C]=C=CN + hydrogen atom, [H]	348
C-H	CC=C=[C]N + hydrogen atom, [H]	376
N-H	CC=C=C[NH] + hydrogen atom, [H]	365

**O=C1CC([N+](=O)[O-])CN1Cl**

bond	radicals formed	bond dissociation enthalpy (kJ/mol)
Cl-N	O=C1CC([N+](=O)[O-])C[N]1 + chlorine atom, [Cl]	262
C-H	O=C1[CH]C([N+](=O)[O-])CN1Cl + hydrogen atom, [H]	406
C-H	O=C1C[C]([N+](=O)[O-])CN1Cl + hydrogen atom, [H]	395
C-H	O=C1CC([N+](=O)[O-])[CH]N1Cl + hydrogen atom, [H]	388
C-N	O=C1C[CH]CN1Cl + O=[N+][O-]	240

**Cc1ccc(C=CC(=O)CS(C)(=O)=O)cc1**

bond	radicals formed	bond dissociation enthalpy (kJ/mol)
C-C	methyl radical, [CH3] + CS(=O)(=O)CC(=O)C=Cc1cc[c]cc1	435
C-C	Cc1cc[c]cc1 + [CH]=CC(=O)CS(C)(=O)=O	497
C-C	[CH]=Cc1ccc(C)cc1 + CS(=O)(=O)C[C]=O	422
C-C	Cc1ccc(C=C[C]=O)cc1 + [CH2]S(C)(=O)=O	358
C-S	[CH2]C(=O)C=Cc1ccc(C)cc1 + C[S](=O)=O	273
C-S	Cc1ccc(C=CC(=O)C[S](=O)=O)cc1 + methyl radical, [CH3]	309
C-H	[CH2]c1ccc(C=CC(=O)CS(C)(=O)=O)cc1 + hydrogen atom, [H]	367
C-H	Cc1[c]cc(C=CC(=O)CS(C)(=O)=O)cc1 + hydrogen atom, [H]	472
C-H	Cc1c[c]c(C=CC(=O)CS(C)(=O)=O)cc1 + hydrogen atom, [H]	470
C-H	Cc1ccc([C]=CC(=O)CS(C)(=O)=O)cc1 + hydrogen atom, [H]	428
C-H	Cc1ccc(C=[C]C(=O)CS(C)(=O)=O)cc1 + hydrogen atom, [H]	455
C-H	Cc1ccc(C=CC(=O)[CH]S(C)(=O)=O)cc1 + hydrogen atom, [H]	412
C-H	[CH2]S(=O)(=O)CC(=O)C=Cc1ccc(C)cc1 + hydrogen atom, [H]	437

**C=CCNC=CN**

bond	radicals formed	bond dissociation enthalpy (kJ/mol)
C-C	vinyl radical, [CH]=C + [CH2]NC=CN	384
C-N	allyl radical, [CH2]C=C + [NH]C=CN	185
C-N	C=CC[NH] + [CH]=CN	411
C-N	[CH]=CNCC=C + amino radical, [NH2]	418
C-H	[CH]=CCNC=CN + hydrogen atom, [H]	465
C-H	C=[C]CNC=CN + hydrogen atom, [H]	450
C-H	C=C[CH]NC=CN + hydrogen atom, [H]	319
N-H	C=CC[N]C=CN + hydrogen atom, [H]	311
C-H	C=CCN[C]=CN + hydrogen atom, [H]	443
C-H	C=CCNC=[C]N + hydrogen atom, [H]	446
N-H	C=CCNC=C[NH] + hydrogen atom, [H]	315